# Conformers of CC(=O)CC(=O)Nc1cccc(C(F)(F)F)c1 (calculated, isolated molecules, atoms numbered as in the SMILES, hydrogens last, ±0.1 kcal/mol)

conformer	shape	relative energy (kcal/mol)
1	C1-C2-C4-C5 -148°; C2-C4-C5-O6 152°; C4-C5-N7-C8 -178°; C5-N7-C8-C9 2°; C11-C12-C13-F14 44°; hydrogen bond N7-H···O3 1.89 Å	0.00
2	C1-C2-C4-C5 -144°; C2-C4-C5-O6 148°; C4-C5-N7-C8 -180°; C5-N7-C8-C9 5°; C11-C12-C13-F14 -99°; hydrogen bond N7-H···O3 1.90 Å	0.04
3	C1-C2-C4-C5 147°; C2-C4-C5-O6 -153°; C4-C5-N7-C8 -180°; C5-N7-C8-C9 174°; C11-C12-C13-F14 26°; hydrogen bond N7-H···O3 1.89 Å	0.12
4	C1-C2-C4-C5 -139°; C2-C4-C5-O6 146°; C4-C5-N7-C8 -179°; C5-N7-C8-C9 -177°; C11-C12-C13-F14 9°; hydrogen bond N7-H···O3 1.92 Å	0.14
5	C1-C2-C4-C5 171°; C2-C4-C5-O6 -171°; C4-C5-N7-C8 179°; C5-N7-C8-C9 178°; C11-C12-C13-F14 14°; hydrogen bond N7-H···O3 1.86 Å	0.28